Reaction enthalpies from bond strengths (computed, isolated molecules, 298.15 K, bond dissociation enthalpies in kJ/mol, machine-learned potential, ±2 kJ/mol)

C#CC(O)C(O)C=O + O -> C#CO + O=CC(O)CO: ΔH 80.2 kJ/mol
  broken: C-C in C#CC(O)C(O)C=O 493.2, O-H in O 496.4
  formed: C-O in C#CO 512.3, C-H in O=CC(O)CO 397.1

OCC(CO)CF + OO -> OCC(O)CO + OCF: ΔH -249.2 kJ/mol
  broken: C-C in OCC(CO)CF 387.3, O-O in OO 209.5
  formed: C-O in OCC(O)CO 414.5, C-O in OCF 431.5